# Enthalpies of homolysis, calculated (isolated molecules, 298.15 K, ±0.5 kcal/mol)

## NCNS(=O)(=O)c1cccc(N)c1

bond	radicals formed	enthalpy of homolysis (kcal/mol)
N-S	[NH]CN + Nc1cccc([S](=O)=O)c1	74.2
C-N	[NH2] + [CH2]NS(=O)(=O)c1cccc(N)c1	84.7
C-S	NCN[S](=O)=O + Nc1c[c]ccc1	85.1
C-N	[CH2]N + [NH]S(=O)(=O)c1cccc(N)c1	85.8
N-H	[NH]c1cccc(S(=O)(=O)NCN)c1 + [H]	92.3
C-H	N[CH]NS(=O)(=O)c1cccc(N)c1 + [H]	94.1
N-H	NC[N]S(=O)(=O)c1cccc(N)c1 + [H]	101.9
N-H	[NH]CNS(=O)(=O)c1cccc(N)c1 + [H]	102.7
C-N	NCNS(=O)(=O)c1c[c]ccc1 + [NH2]	106.4
C-H	NCNS(=O)(=O)c1c[c]cc(N)c1 + [H]	112.9
C-H	NCNS(=O)(=O)c1cc[c]c(N)c1 + [H]	113.6
C-H	NCNS(=O)(=O)c1[c]c(N)ccc1 + [H]	115.0
C-H	NCNS(=O)(=O)c1[c]ccc(N)c1 + [H]	115.5

## C=C(C)c1ccc([N+](=O)[O-])cc1

bond	radicals formed	enthalpy of homolysis (kcal/mol)
C-N	C=C(C)c1cc[c]cc1 + O=[N+][O-]	74.2
C-H	[CH2]C(=C)c1ccc([N+](=O)[O-])cc1 + [H]	88.4
C-C	C=[C]c1ccc([N+](=O)[O-])cc1 + [CH3]	92.4
C-H	[CH]=C(C)c1ccc([N+](=O)[O-])cc1 + [H]	111.6
C-H	C=C(C)c1[c]cc([N+](=O)[O-])cc1 + [H]	112.3
C-C	C=[C]C + O=[N+]([O-])c1cc[c]cc1	113.6
C-H	C=C(C)c1c[c]c([N+](=O)[O-])cc1 + [H]	115.4

## CC(=O)CC=C(C(C)C)C1CC1

bond	radicals formed	enthalpy of homolysis (kcal/mol)
C-C	C[C]=O + [CH2]C=C(C(C)C)C1CC1	67.9
C-C	C[CH]C(=CCC(C)=O)C1CC1 + [CH3]	74.2
C-H	CC(=O)[CH]C=C(C(C)C)C1CC1 + [H]	79.1
C-C	[CH3] + CC(C)C(=CC[C]=O)C1CC1	84.2
C-H	C[C](C)C(=CCC(C)=O)C1CC1 + [H]	84.9
C-H	CC(=O)CC=C([C]1CC1)C(C)C + [H]	93.3
C-C	CC(=O)CC=[C]C1CC1 + C[CH]C	94.2
C-C	[CH2]C(C)=O + [CH]=C(C(C)C)C1CC1	94.2
C-H	[CH2]C(=O)CC=C(C(C)C)C1CC1 + [H]	96.3
C-H	[CH2]C(C)C(=CCC(C)=O)C1CC1 + [H]	101.6
C-C	CC(=O)CC=[C]C(C)C + [CH]1CC1	106.4
C-H	CC(=O)C[C]=C(C(C)C)C1CC1 + [H]	107.6
C-H	CC(=O)CC=C(C(C)C)C1[CH]C1 + [H]	108.0

## C=Cc1cc(Cl)no1

bond	radicals formed	enthalpy of homolysis (kcal/mol)
C-Cl	C=Cc1c[c]no1 + [Cl]	98.1
C-H	C=[C]c1cc(Cl)no1 + [H]	106.0
C-H	[CH]=Cc1cc(Cl)no1 + [H]	113.1
C-H	C=Cc1[c]c(Cl)no1 + [H]	122.6
C-C	[CH]=C + Clc1c[c]on1	124.8